Bonds broken and formed (calculated, isolated molecules, 298.15 K, bond dissociation enthalpies in kcal/mol, ±0.4 kcal/mol)

FCOCCl + hydrogen sulfide, S -> SCCl + OCF
Broken: C-O in FCOCCl 83.3, S-H in hydrogen sulfide, S 90.9
Formed: C-S in SCCl 71.1, O-H in OCF 104.2
ΔH = 174.2 - 175.3 = -1.1 kcal/mol